Conformers, computed (isolated molecules, atoms numbered as in the SMILES, hydrogens last, ±0.1 kcal/mol)

O=C(O)[C@H]1CCC[C@H](C2CC2)O1:

conformer,shape,ΔE (kcal/mol)
1,O1-C2-O3-H13 1°; O1-C2-C4-C5 -108°; C7-C8-C9-C10 164°; C2 on C4 equatorial; C9 on C8 axial,0.00
2,O1-C2-O3-H13 -1°; O1-C2-C4-C5 12°; C7-C8-C9-C10 164°; C2 on C4 equatorial; C9 on C8 axial,0.14
3,O1-C2-O3-H13 179°; O1-C2-C4-C5 62°; C7-C8-C9-C10 158°; hydrogen bond O3-H···O12 1.86 Å,0.58
4,O1-C2-O3-H13 -180°; O1-C2-C4-C5 53°; C7-C8-C9-C10 158°; hydrogen bond O3-H···O12 1.88 Å,1.04
5,O1-C2-O3-H13 179°; O1-C2-C4-C5 65°; C7-C8-C9-C10 -80°; hydrogen bond O3-H···O12 1.87 Å,1.40

O=C(O)[C@H]1CCC[C@@H](C2CC2)O1:

conformer,shape,ΔE (kcal/mol)
1,O1-C2-O3-H13 -180°; O1-C2-C4-C5 55°; C7-C8-C9-C10 -88°; C2 on C4 equatorial; C9 on C8 equatorial; hydrogen bond O3-H···O12 1.88 Å,0.00
2,O1-C2-O3-H13 180°; O1-C2-C4-C5 57°; C7-C8-C9-C10 156°; C2 on C4 equatorial; C9 on C8 equatorial; hydrogen bond O3-H···O12 1.89 Å,0.91
3,O1-C2-O3-H13 -180°; O1-C2-C4-C5 57°; C7-C8-C9-C10 -26°; C2 on C4 equatorial; C9 on C8 equatorial; hydrogen bond O3-H···O12 1.88 Å,1.55
4,O1-C2-O3-H13 1°; O1-C2-C4-C5 -111°; C7-C8-C9-C10 84°; C2 on C4 equatorial; C9 on C8 equatorial,2.72
5,O1-C2-O3-H13 1°; O1-C2-C4-C5 -108°; C7-C8-C9-C10 -87°; C2 on C4 equatorial; C9 on C8 equatorial,2.88

NC(=O)[C@H]1CCNC[C@H](OC(=O)c2cnc(OC(F)(F)F)cn2)C1:

conformer,shape,ΔE (kcal/mol)
1,H25-N1-C2-O3 -173°; N1-C2-C4-C5 -176°; C8-C9-O10-C11 155°; C9-O10-C11-O12 1°; O10-C11-C13-C14 179°,0.00
2,H25-N1-C2-O3 -1°; N1-C2-C4-C5 -174°; C8-C9-O10-C11 156°; C9-O10-C11-O12 -1°; O10-C11-C13-C14 -4°,0.53
3,H25-N1-C2-O3 -176°; N1-C2-C4-C5 -175°; C8-C9-O10-C11 154°; C9-O10-C11-O12 1°; O10-C11-C13-C14 178°,1.01
4,H25-N1-C2-O3 -8°; N1-C2-C4-C5 45°; C8-C9-O10-C11 83°; C9-O10-C11-O12 0°; O10-C11-C13-C14 179°,1.35
5,H25-N1-C2-O3 9°; N1-C2-C4-C5 -36°; C8-C9-O10-C11 147°; C9-O10-C11-O12 -2°; O10-C11-C13-C14 177°; hydrogen bond N1-H···N7 2.08 Å,2.30

CS(=O)(=O)c1cccc(NC(=O)CF)c1:

conformer,shape,ΔE (kcal/mol)
1,C1-S2-C5-C6 84°; C8-C9-N10-C11 -1°; C9-N10-C11-O12 -1°; N10-C11-C13-F14 1°,0.00
2,C1-S2-C5-C6 -105°; C8-C9-N10-C11 165°; C9-N10-C11-O12 2°; N10-C11-C13-F14 2°,0.47

COC(=O)[C@H](C)CC1CC1:

conformer,shape,ΔE (kcal/mol)
1,C1-O2-C3-O4 2°; O2-C3-C5-C6 -125°; C3-C5-C7-C8 -62°; C5-C7-C8-C9 157°,0.00
2,C1-O2-C3-O4 -2°; O2-C3-C5-C6 -92°; C3-C5-C7-C8 -64°; C5-C7-C8-C9 -150°,0.50
3,C1-O2-C3-O4 2°; O2-C3-C5-C6 -170°; C3-C5-C7-C8 60°; C5-C7-C8-C9 -85°,0.67
4,C1-O2-C3-O4 1°; O2-C3-C5-C6 -152°; C3-C5-C7-C8 -172°; C5-C7-C8-C9 81°,1.03
5,C1-O2-C3-O4 -1°; O2-C3-C5-C6 -84°; C3-C5-C7-C8 -173°; C5-C7-C8-C9 150°,1.30

O=P(O)(O)OCC(F)(F)F:

conformer,shape,ΔE (kcal/mol)
1,O1-P2-O3-H11 -61°; O1-P2-O4-H12 -32°; O1-P2-O5-C6 16°; P2-O5-C6-C7 96°; O5-C6-C7-F8 -179°,0.00
2,O1-P2-O3-H11 31°; O1-P2-O4-H12 29°; O1-P2-O5-C6 47°; P2-O5-C6-C7 -165°; O5-C6-C7-F8 -180°,0.10
3,O1-P2-O3-H11 53°; O1-P2-O4-H12 170°; O1-P2-O5-C6 -19°; P2-O5-C6-C7 -97°; O5-C6-C7-F8 178°,0.51
4,O1-P2-O3-H11 168°; O1-P2-O4-H12 -16°; O1-P2-O5-C6 -54°; P2-O5-C6-C7 -122°; O5-C6-C7-F8 -61°,1.16
5,O1-P2-O3-H11 -177°; O1-P2-O4-H12 27°; O1-P2-O5-C6 48°; P2-O5-C6-C7 145°; O5-C6-C7-F8 60°,1.41